Conformers (computed, isolated molecules, atoms numbered as in the SMILES, hydrogens last, ±0.4 kJ/mol):

c1cncc(NC[C@H]2C[C@H]3SCC[C@@H]3O2)c1

conformer: shape | relative energy (kJ/mol)
1: C4-C5-N6-C7 -162°; C5-N6-C7-C8 177°; N6-C7-C8-C9 -178° | 0.00
2: C4-C5-N6-C7 -151°; C5-N6-C7-C8 -104°; N6-C7-C8-C9 -56° | 2.73
3: C4-C5-N6-C7 150°; C5-N6-C7-C8 -68°; N6-C7-C8-C9 179° | 3.04
4: C4-C5-N6-C7 -19°; C5-N6-C7-C8 179°; N6-C7-C8-C9 -68° | 3.97
5: C4-C5-N6-C7 24°; C5-N6-C7-C8 -100°; N6-C7-C8-C9 -53° | 6.00

c1cncc(NC[C@H]2C[C@@H]3SCC[C@H]3O2)c1

1: C4-C5-N6-C7 160°; C5-N6-C7-C8 179°; N6-C7-C8-C9 -62° | 0.00
2: C4-C5-N6-C7 -162°; C5-N6-C7-C8 174°; N6-C7-C8-C9 -172° | 0.40
3: C4-C5-N6-C7 -20°; C5-N6-C7-C8 179°; N6-C7-C8-C9 -62° | 1.03
4: C4-C5-N6-C7 -157°; C5-N6-C7-C8 -101°; N6-C7-C8-C9 -47° | 2.12
5: C4-C5-N6-C7 151°; C5-N6-C7-C8 -68°; N6-C7-C8-C9 -173° | 3.69

c1cncc(NC[C@H]2CCCOCC2)c1

1: C4-C5-N6-C7 16°; C5-N6-C7-C8 -89°; N6-C7-C8-C9 171° | 0.00
2: C4-C5-N6-C7 -24°; C5-N6-C7-C8 -61°; N6-C7-C8-C9 178° | 0.12
3: C4-C5-N6-C7 -164°; C5-N6-C7-C8 169°; N6-C7-C8-C9 167° | 1.05
4: C4-C5-N6-C7 -165°; C5-N6-C7-C8 179°; N6-C7-C8-C9 -65° | 1.17
5: C4-C5-N6-C7 -162°; C5-N6-C7-C8 178°; N6-C7-C8-C9 67° | 2.49

c1cncc(NC[C@H]2CCCc3[nH]ccc32)c1

1: C4-C5-N6-C7 163°; C5-N6-C7-C8 -175°; N6-C7-C8-C9 -67° | 0.00
2: C4-C5-N6-C7 -25°; C5-N6-C7-C8 -64°; N6-C7-C8-C9 -179° | 3.28
3: C4-C5-N6-C7 -18°; C5-N6-C7-C8 -176°; N6-C7-C8-C9 -70° | 5.77
4: C4-C5-N6-C7 -162°; C5-N6-C7-C8 175°; N6-C7-C8-C9 61° | 6.45
5: C4-C5-N6-C7 -164°; C5-N6-C7-C8 178°; N6-C7-C8-C9 65° | 6.72